Computed acidities (isolated molecules, 298.15 K, ±0.5 kcal/mol)

**CC#CCS(C)(=O)=O**

ion formed,atom,deprotonation enthalpy (kcal/mol)
CC#C[CH-]S(C)(=O)=O,C,354.2
[CH2-]S(=O)(=O)CC#CC,C,364.7

**CC(=O)CCS(C)(=O)=O**

ion formed,atom,deprotonation enthalpy (kcal/mol)
CC(=O)[CH-]CS(C)(=O)=O,C,345.6
[CH2-]C(=O)CCS(C)(=O)=O,C,352.1
CC(=O)C[CH-]S(C)(=O)=O,C,361.7
[CH2-]S(=O)(=O)CCC(C)=O,C,363.0

**CS(=O)(=O)CB(O)O**

ion formed,atom,deprotonation enthalpy (kcal/mol)
CS(=O)(=O)[CH-]B(O)O,C,346.0
CS(=O)(=O)CB([O-])O,O,347.5
[CH2-]S(=O)(=O)CB(O)O,C,361.1

**CS(=O)(=O)CBr**

ion formed,atom,deprotonation enthalpy (kcal/mol)
CS(=O)(=O)[CH-]Br,C,355.4
[CH2-]S(=O)(=O)CBr,C,356.9